# Geometry and vibrations, computed (isolated molecules, Å, at the energy minimum)

## CN/C(=N/c1cccc(C(N)=O)c1)c1cncs1, C12H12N4OS

Vibrational wavenumbers, cm⁻¹: 23, 36, 41, 61, 74, 112, 132, 157, 160, 202, 219, 236, 267, 351, 363, 384, 406, 418, 438, 465, 495, 522, 541, 568, 604, 610, 632, 643, 689, 708, 716, 766, 772, 800, 814, 820, 887, 901, 917, 930, 951, 991, 1014, 1031, 1095, 1111, 1121, 1142, 1148, 1155, 1178, 1184, 1260, 1283, 1294, 1318, 1340, 1350, 1377, 1429, 1458, 1468, 1486, 1510, 1517, 1540, 1569, 1622, 1630, 1647, 1679, 1757, 3040, 3118, 3155, 3183, 3194, 3199, 3205, 3230, 3233, 3598, 3633, 3730
Zero-point energy: 6.264 eV
Entropy at 298.15 K (vibrations below 60 cm^-1 counted as 60): 548.6 J/(mol K)
Rotational constants (GHz): 0.519, 0.282, 0.228

30
CN/C(=N/c1cccc(C(N)=O)c1)c1cncs1
H -1.7079 0.0600 -3.7452
H 0.8629 -3.3114 2.9314
H 0.3470 2.9145 -4.3631
C -1.0348 1.1688 1.5387
H 2.3223 -2.8720 2.0520
O 1.7980 1.6488 -2.8462
C 1.7222 -2.6394 2.9273
C -0.1859 -1.1028 -0.3717
H -1.8350 0.6275 1.0588
C -1.9031 -1.2536 -2.0643
H -1.8221 -2.4782 -0.2945
C 0.4457 -0.1117 -1.1225
H 1.3738 0.3289 -0.7856
H 2.3159 -2.7939 3.8238
C 0.6227 1.4108 -3.0503
H 1.1431 -0.7890 3.7528
C -1.2899 -0.2419 -2.7953
C -0.1081 0.3278 -2.3204
H 0.0193 4.0044 2.6463
C 0.1530 0.6101 1.9245
H -1.1041 2.1179 -3.9158
N 0.3614 -1.5859 0.8258
N -0.1038 2.1035 -3.9781
H -2.8066 -1.7150 -2.4374
C 0.5934 -0.7966 1.8105
N 1.3198 -1.2486 2.8769
C -1.3555 -1.6864 -0.8639
S 1.1432 1.8261 2.6340
N -1.1808 2.5059 1.7904
C -0.1062 2.9718 2.3611

## CN/C(=N\c1cccc(C(N)=O)c1)c1cncs1, C12H12N4OS

Vibrational wavenumbers, cm⁻¹: 24, 38, 46, 57, 69, 85, 113, 134, 156, 170, 214, 258, 271, 312, 362, 374, 409, 430, 452, 488, 522, 538, 566, 584, 616, 623, 663, 694, 717, 731, 745, 764, 782, 791, 823, 826, 895, 903, 922, 927, 934, 996, 1010, 1014, 1095, 1110, 1129, 1143, 1151, 1159, 1176, 1183, 1248, 1270, 1299, 1336, 1341, 1379, 1385, 1434, 1462, 1475, 1489, 1508, 1516, 1534, 1563, 1622, 1628, 1645, 1673, 1754, 3029, 3115, 3173, 3185, 3192, 3197, 3208, 3226, 3229, 3558, 3600, 3733
Zero-point energy: 6.273 eV
Entropy at 298.15 K (vibrations below 60 cm^-1 counted as 60): 554.6 J/(mol K)
Rotational constants (GHz): 0.856, 0.183, 0.170

30
CN/C(=N\c1cccc(C(N)=O)c1)c1cncs1
H -4.1542 -2.3342 3.1804
H -4.2332 -2.7490 1.5152
C 1.2234 2.1985 1.2818
C -1.4040 -0.8149 -1.9672
O -2.1908 -0.8665 2.9653
C 1.3875 0.6046 -0.6134
C -2.3560 -1.1984 0.6192
H -4.2756 -1.5191 -0.3091
H -3.4129 -1.1969 -2.5975
H 3.2075 2.8986 -0.8234
C -3.2259 -1.3130 -0.4642
C -2.7420 -1.1168 -1.7539
H 0.9887 1.5558 2.1332
C -0.5292 -0.6845 -0.8849
C 3.5910 1.8954 -0.9237
H -0.3602 -0.8027 1.2637
H 0.7598 3.1691 1.4374
C -1.0171 -0.8814 0.4078
N 0.7315 1.6342 0.0277
H -1.0175 -0.6759 -2.9670
N -3.9248 -2.1150 2.2276
S 3.8207 -0.6130 -1.1050
H 2.2980 2.3333 1.2376
C 5.1653 0.4306 -1.3067
C -2.7945 -1.3749 2.0385
N 0.8321 -0.4361 -1.1304
H -0.2643 1.4694 0.0539
C 2.8320 0.7605 -0.8265
H 6.1460 0.0342 -1.5186
N 4.9188 1.7080 -1.1976

## C=Cc1ccccc1CS[C@@H]1C[C@@H]([Si](C)(C)C)C[C@@H](NO)CCN1, C19H32N2OSSi

Vibrational wavenumbers, cm⁻¹: 3, 15, 32, 39, 47, 63, 70, 75, 93, 111, 116, 128, 148, 154, 159, 170, 175, 181, 198, 203, 211, 218, 231, 236, 260, 269, 288, 302, 312, 335, 358, 368, 406, 427, 467, 477, 492, 495, 503, 551, 557, 574, 607, 613, 654, 674, 685, 697, 699, 709, 724, 757, 762, 767, 779, 785, 799, 809, 850, 853, 857, 860, 868, 879, 888, 904, 906, 918, 928, 943, 967, 997, 1005, 1006, 1011, 1041, 1044, 1068, 1076, 1081, 1102, 1129, 1139, 1156, 1162, 1177, 1181, 1207, 1208, 1218, 1239, 1253, 1258, 1270, 1285, 1288, 1290, 1295, 1307, 1317, 1323, 1331, 1336, 1342, 1350, 1367, 1381, 1395, 1402, 1409, 1417, 1455, 1455, 1458, 1460, 1468, 1471, 1475, 1480, 1482, 1485, 1491, 1494, 1499, 1506, 1513, 1523, 1617, 1650, 1678, 2976, 3011, 3024, 3024, 3024, 3026, 3026, 3030, 3040, 3046, 3047, 3076, 3081, 3090, 3094, 3101, 3105, 3106, 3108, 3108, 3110, 3114, 3152, 3168, 3172, 3183, 3195, 3207, 3244, 3440, 3552, 3840
Zero-point energy: 13.124 eV
Entropy at 298.15 K (vibrations below 60 cm^-1 counted as 60): 755.8 J/(mol K)
Rotational constants (GHz): 0.317, 0.101, 0.089

56
C=Cc1ccccc1CS[C@@H]1C[C@@H]([Si](C)(C)C)C[C@@H](NO)CCN1
H 0.1414 -1.3010 -3.0248
C 2.7360 -0.6597 -2.0898
C -0.5103 0.9270 6.6154
H 2.7446 -2.4601 3.8835
C -1.3634 1.7357 5.8729
H -2.0918 2.3628 6.3670
H 3.8045 -0.4849 -1.9498
H 1.7210 -2.2488 5.4037
H -0.7687 1.8948 1.9706
C 2.3385 1.8078 -3.8186
H 2.3807 -1.2660 -1.2559
H -4.0044 -0.5139 -5.3920
H 1.8101 -0.4813 2.9103
C 1.4986 -0.7653 3.9077
H 3.4208 1.9416 -3.8583
C -1.9135 -0.7486 -3.3130
C -0.3296 0.9455 3.8263
N -2.2590 -0.8278 -4.7394
H -0.4646 1.5309 -0.3186
H 2.6151 -1.2511 -2.9984
H 0.7390 0.9807 1.9546
H -2.5123 0.0745 -2.9150
H -1.8026 0.6456 -0.9844
H -0.5620 0.9260 7.6949
H 1.1035 -0.4729 6.5510
C -0.4194 -0.3955 -3.2540
Si 1.8271 0.9710 -2.2259
C 2.2971 2.0731 -0.7859
H -2.7011 -1.2625 -0.6042
N -0.6578 -1.8243 -0.6530
H 2.0465 1.2193 -4.6896
H -1.7616 -1.6277 -5.1256
H -2.3970 -2.9787 -0.6645
H 1.8773 2.7923 -3.9117
H 0.7393 -0.5595 0.1704
H 2.1276 1.5850 0.1751
C -0.3355 -0.5677 -0.0289
C 0.4217 0.1299 5.9675
C -0.0488 0.7253 -2.2662
H -0.3607 -2.5772 -0.0493
H 3.3554 2.3347 -0.8380
C 2.0180 -1.8794 4.4321
S -1.1338 -0.4706 1.6406
C -0.2869 0.9857 2.3259
H -0.1197 -0.0680 -4.2539
H 1.7259 3.0032 -0.7917
H -0.4313 1.6606 -2.6983
C -2.0573 -2.0205 -1.0590
C -0.7149 0.6311 -0.8838
C -1.2638 1.7412 4.4883
O -3.6415 -1.2210 -4.8558
H -3.2926 -2.2919 -2.7761
H -1.6314 -2.8396 -2.9893
H -1.9203 2.3721 3.9028
C -2.2514 -2.0399 -2.5704
C 0.5192 0.1081 4.5723

## N#C[C@@H](O)CC(=O)CN, C5H8N2O2

Vibrational wavenumbers, cm⁻¹: 28, 69, 102, 159, 179, 206, 262, 283, 349, 416, 472, 565, 580, 618, 730, 777, 836, 886, 927, 948, 1042, 1071, 1113, 1169, 1176, 1246, 1285, 1352, 1372, 1396, 1408, 1448, 1458, 1468, 1679, 1766, 2286, 3030, 3050, 3070, 3093, 3102, 3512, 3590, 3723
Zero-point energy: 3.676 eV
Entropy at 298.15 K (vibrations below 60 cm^-1 counted as 60): 409.0 J/(mol K)
Rotational constants (GHz): 2.759, 0.997, 0.896

17
N#C[C@@H](O)CC(=O)CN
C -0.3511 1.2274 -1.3570
H -2.3204 1.6323 -1.5917
O -1.3338 0.1298 0.5232
H -1.5835 2.5995 -0.5330
C 0.8982 -1.4861 1.1080
H 0.3840 -1.6806 -0.9584
O -0.2258 -2.1691 1.5894
N 1.6993 0.4346 2.7310
H 0.5744 1.7827 -1.1803
N -1.4629 2.1431 -1.4277
H 1.6001 -0.4428 -0.6574
C -0.4292 0.1594 -0.2861
C 1.3436 -0.4227 2.0413
C 0.6750 -0.8780 -0.2769
H -0.9600 -1.5418 1.5455
H 1.7043 -2.2157 1.0497
H -0.2124 0.7280 -2.3197

## C=CCC(=S)OCS(C)(=O)=O, C6H10O3S2

Vibrational wavenumbers, cm⁻¹: 37, 41, 60, 75, 94, 192, 203, 223, 264, 292, 327, 345, 393, 421, 457, 517, 558, 585, 646, 700, 787, 803, 913, 940, 948, 951, 974, 1003, 1027, 1046, 1122, 1178, 1204, 1229, 1258, 1288, 1324, 1333, 1357, 1366, 1391, 1447, 1454, 1459, 1462, 1476, 1690, 3050, 3059, 3083, 3143, 3147, 3162, 3164, 3171, 3179, 3242
Zero-point energy: 4.356 eV
Entropy at 298.15 K (vibrations below 60 cm^-1 counted as 60): 470.0 J/(mol K)
Rotational constants (GHz): 1.240, 0.573, 0.481

21
C=CCC(=S)OCS(C)(=O)=O
H -0.2799 2.0281 -0.6551
S -1.8087 -1.0016 1.3364
C 0.7489 1.8368 -0.9358
H 0.3025 -1.6139 2.1849
C 1.7360 2.5692 -0.4243
H 1.5325 3.3765 0.2639
C -0.2679 -0.6913 2.1346
O -2.4577 -2.1032 1.9814
C -1.3573 -1.6170 -0.2885
H 0.2707 0.0813 1.5918
H -2.3058 -1.8651 -0.7592
C 0.5928 -0.5967 -1.2212
C 0.9826 0.6941 -1.8873
H -0.7190 -2.4910 -0.1795
H 2.0267 0.6399 -2.1793
H 0.3606 0.8155 -2.7769
O -0.7420 -0.5988 -1.0499
O -2.4827 0.2489 1.1658
H 2.7687 2.3839 -0.6880
H -0.5308 -0.3417 3.1310
S 1.6298 -1.7540 -0.7449

## CCc1ocnc1F, C5H6FNO

Vibrational wavenumbers, cm⁻¹: 57, 144, 193, 279, 299, 389, 508, 629, 663, 706, 738, 788, 839, 948, 986, 1034, 1097, 1141, 1179, 1238, 1297, 1337, 1359, 1417, 1430, 1486, 1508, 1516, 1553, 1722, 3048, 3050, 3100, 3129, 3133, 3291
Zero-point energy: 2.928 eV
Entropy at 298.15 K (vibrations below 60 cm^-1 counted as 60): 354.3 J/(mol K)
Rotational constants (GHz): 3.261, 1.844, 1.265

14
CCc1ocnc1F
H -1.0530 -0.8574 -1.4612
C 1.7869 -1.0489 1.2627
C -1.9536 0.4851 -0.0300
H 2.0561 -1.7494 2.0315
F 2.0901 1.4587 -0.9220
O 0.5370 -1.1326 0.7658
C -0.7961 0.0615 -0.9314
N 2.5211 -0.1223 0.7423
H -2.1366 -0.2631 0.7389
C 0.4670 -0.1408 -0.1873
H -0.6032 0.8221 -1.6873
H -1.7314 1.4304 0.4625
H -2.8655 0.6069 -0.6114
C 1.6813 0.4498 -0.1732